Computed tautomeric equilibria (gas phase, 298.15 K, from a machine-learned potential, ±2 kJ/mol)

| tautomer A | tautomer B | ΔH (A to B) (kJ/mol) | ΔG (A to B) (kJ/mol) |
| --- | --- | --- | --- |
| CC(=O)c1cncc(C#N)c1 | C=C(O)c1cncc(C#N)c1 | 45.6 | 47.3 |
| CC(=O)c1cncc(C(C)(C)C)c1 | C=C(O)c1cncc(C(C)(C)C)c1 | 51.3 | 52.8 |
| CC(=O)c1cncc(C(C)=O)c1 | C=C(O)c1cncc(C(=C)O)c1 | 98.3 | 101.5 |
| CC(=O)c1cncc(C(C)=O)c1 | C=C(O)c1cncc(C(C)=O)c1 | 48.1 | 49.8 |
| CC(=O)c1cncc(C(C)C)c1 | C=C(O)c1cncc(C(C)C)c1 | 50.8 | 52.4 |
| CC(=O)c1cncc(C)c1 | C=C(O)c1cncc(C)c1 | 50.6 | 52.3 |
| CC(=O)c1cncc(C2CC2)c1 | C=C(O)c1cncc(C2CC2)c1 | 51.2 | 52.7 |
| CC(=O)c1cncc(Cc2ccccc2)c1 | C=C(O)c1cncc(Cc2ccccc2)c1 | 50.3 | 51.8 |
| CC(=O)c1cncc(S(C)(=O)=O)c1 | C=C(O)c1cncc(S(C)(=O)=O)c1 | 45.3 | 46.9 |